Enthalpies of isomers of C15H22N2O (calculated, isolated molecules, 298.15 K, ±1.2 kJ/mol):

isomer,enthalpy above the lowest of these (kJ/mol)
c1cnc(OC[C@H]2CCC[C@@H]3CCCC[C@H]32)cn1,0.0
c1cnc(OC[C@H]2CCC[C@H]3CCCC[C@@H]32)cn1,15.2
c1cnc(OC[C@H]2CCC[C@@H]3CCCC[C@@H]32)cn1,15.7
c1cnc(OC[C@H]2CCC[C@H]3CCCC[C@H]32)cn1,26.9